# Torsional energies of [SiH3]/C=C/CBr, computed (isolated molecules, the rest relaxed at each angle, atoms numbered as in the SMILES, hydrogens last, machine-learned potential, ±0.1 kcal/mol)

C2-C3-C4-Br5 angle (degrees)	relative energy (kcal/mol)
0	0.8
60	2.5
120	0.0
180	2.8
240	0.0
300	2.5